Geometry and vibrations (computed, gas phase, Å, at the energy minimum)

C#CC[C@@H](/C=C\C)OC=C, C9H12O:

Harmonic vibrations (cm^-1): 32, 68, 86, 121, 134, 171, 193, 240, 272, 323, 358, 391, 478, 544, 620, 643, 651, 661, 710, 764, 830, 866, 875, 940, 991, 993, 1000, 1004, 1061, 1064, 1088, 1161, 1236, 1252, 1274, 1313, 1351, 1362, 1378, 1420, 1446, 1449, 1468, 1492, 1502, 1678, 1720, 2179, 3036, 3048, 3059, 3095, 3100, 3130, 3153, 3176, 3181, 3206, 3276, 3464
Zero-point energy: 483.1 kJ/mol
Entropy at 298.15 K (vibrations below 60 cm^-1 counted as 60): 440.9 J/(mol K)
Rotational constants (GHz): 1.557, 1.030, 0.715

22
C9H12O
H -0.4113 -2.3199 2.5100
H -0.2768 3.7380 2.9054
C -0.2688 -1.9132 1.5191
H -1.0056 -0.5804 -0.5377
C -0.5869 0.0606 0.2410
H -1.5485 1.7723 -0.6027
C -0.6226 3.0427 2.1818
C 1.4494 0.3220 -1.2380
C -1.0182 2.2500 1.3655
H 0.4912 -3.6733 0.7353
H 2.4775 0.6607 -1.2939
C 0.2336 -2.6477 0.5257
C -1.4901 1.2872 0.3727
H 0.4144 -2.2690 -0.4670
C 0.8332 0.4338 -0.0600
C 0.8836 -0.2305 -2.5087
H -2.4917 0.9497 0.6404
O -0.6800 -0.6227 1.4890
H -0.1477 -0.5597 -2.4077
H 0.9176 0.5198 -3.2992
H 1.3686 0.8574 0.7812
H 1.4792 -1.0777 -2.8522

C#CC[C@@H](/C=C/NC(C)=O)OC=C, C10H13NO2:

Harmonic vibrations (cm^-1): 22, 30, 46, 60, 85, 104, 112, 123, 182, 231, 242, 280, 297, 336, 371, 414, 490, 503, 506, 539, 619, 631, 646, 651, 658, 708, 830, 837, 893, 933, 966, 987, 991, 999, 1006, 1022, 1058, 1091, 1151, 1194, 1230, 1232, 1258, 1299, 1304, 1316, 1355, 1374, 1387, 1407, 1449, 1478, 1482, 1497, 1539, 1680, 1732, 1770, 2180, 3039, 3055, 3057, 3104, 3134, 3148, 3161, 3184, 3205, 3208, 3280, 3464, 3648
Zero-point energy: 553.3 kJ/mol
Entropy at 298.15 K (vibrations below 60 cm^-1 counted as 60): 516.8 J/(mol K)
Rotational constants (GHz): 0.949, 0.442, 0.335

26
C10H13NO2
H 0.0026 -2.4739 -0.7755
C -2.0995 -2.5946 -0.4445
C 2.7557 0.5512 1.2556
C -0.7359 0.0468 0.2872
N 1.3840 0.5189 1.3240
H 0.9361 0.7938 2.1796
H -1.2888 0.2885 1.1893
H 4.3333 0.4444 2.6669
H -0.1730 3.5634 -2.7339
C -1.5270 1.9276 -1.9422
H 2.8067 1.0095 3.3818
C 3.4446 1.0457 2.5012
H -2.9385 -3.2355 -0.2145
C -0.8640 -3.0793 -0.5697
H 3.7590 2.0752 2.3371
C -1.5504 -0.3233 -0.9078
O -2.5255 -1.3136 -0.5828
H -0.7252 -4.1412 -0.4451
C -0.8037 2.7947 -2.3626
C 0.5940 0.1245 0.2501
H -3.0231 0.4847 -2.2332
H 1.1694 -0.1115 -0.6341
H -0.9026 -0.6937 -1.7072
C -2.3742 0.8521 -1.4384
O 3.3619 0.2243 0.2561
H -3.0158 1.2215 -0.6371

C#CC[C@@H](/C=C\OC(C)=O)OC=C, C10H12O3:

Harmonic vibrations (cm^-1): 24, 32, 53, 74, 80, 107, 115, 152, 183, 219, 238, 283, 331, 339, 387, 458, 510, 538, 595, 625, 636, 644, 657, 672, 712, 782, 837, 840, 928, 961, 967, 991, 994, 997, 1047, 1064, 1072, 1111, 1142, 1230, 1234, 1255, 1270, 1307, 1353, 1359, 1392, 1409, 1427, 1452, 1470, 1479, 1487, 1679, 1727, 1825, 2180, 3052, 3067, 3074, 3102, 3141, 3179, 3186, 3191, 3208, 3240, 3274, 3465
Zero-point energy: 521.0 kJ/mol
Entropy at 298.15 K (vibrations below 60 cm^-1 counted as 60): 507.8 J/(mol K)
Rotational constants (GHz): 1.171, 0.415, 0.375

25
C10H12O3
H 0.5130 0.2795 -0.6149
H -1.0888 2.7490 -1.3804
C -1.4764 0.5193 0.1476
H -0.3459 -2.9861 -1.9486
H 1.7760 -2.3093 2.3174
C -1.2790 -0.0705 1.3210
H -1.1065 -1.2254 -3.4024
H 2.6318 2.9905 -3.3865
C -0.3542 -1.9746 -1.5756
H 2.2058 -0.7306 2.9574
C -0.4204 0.7770 -0.8820
C 1.5278 -1.5723 3.0786
H 1.6334 -2.0048 4.0664
H -2.0428 -0.2431 2.0620
C 0.9202 2.5651 -1.9637
O -0.8530 0.3211 -2.1597
O -0.0204 -0.5250 1.6605
C -0.1687 2.2748 -1.0355
C -0.7735 -1.0115 -2.3972
H -2.4797 0.8495 -0.0857
H 0.0655 2.6867 -0.0535
C 0.1168 -1.1147 2.8865
H -0.0308 -1.8007 -0.5620
C 1.8328 2.7886 -2.7178
O -0.7831 -1.2323 3.6683

C#CC[C@@H](/C=C/Oc1ccccc1)OC=C, C14H14O2:

Harmonic vibrations (cm^-1): 14, 37, 54, 58, 68, 111, 116, 165, 207, 232, 240, 270, 313, 336, 369, 404, 420, 483, 502, 517, 566, 609, 624, 634, 645, 660, 704, 707, 770, 818, 826, 840, 863, 904, 914, 936, 959, 982, 992, 998, 1000, 1015, 1019, 1044, 1091, 1098, 1140, 1162, 1173, 1188, 1225, 1234, 1270, 1281, 1307, 1325, 1343, 1354, 1355, 1377, 1405, 1448, 1483, 1492, 1530, 1640, 1648, 1678, 1734, 2181, 3039, 3056, 3104, 3149, 3182, 3182, 3185, 3192, 3200, 3205, 3208, 3215, 3277, 3465
Zero-point energy: 632.6 kJ/mol
Entropy at 298.15 K (vibrations below 60 cm^-1 counted as 60): 530.5 J/(mol K)
Rotational constants (GHz): 0.849, 0.265, 0.215

30
C14H14O2
H -1.6261 3.4963 3.2608
C 0.8815 3.6116 0.5089
H 0.1567 -4.4237 -0.2062
C 0.1335 1.4674 -0.5592
H 3.8859 1.6464 -1.8721
H 0.4746 -1.9852 -0.4661
C -1.9826 -4.3024 -0.1012
H 0.4906 4.1562 -0.3515
C -0.9123 3.5333 2.4762
H 1.7807 4.1291 0.8430
O -1.5229 -0.2002 -0.5040
C 1.2727 2.2014 0.0646
C -0.1067 3.5860 1.5819
C 3.1476 1.3581 -1.1377
H 3.8945 -0.5610 -0.9254
O 2.3263 2.4044 -0.8778
C -0.7046 -3.7709 -0.2113
C 3.1347 0.1345 -0.6073
C -0.5172 -2.3973 -0.3440
H -3.7548 -1.4034 -0.2660
C -3.0854 -3.4522 -0.1276
H -4.0837 -3.8578 -0.0456
H 2.4094 -0.1996 0.1156
H -2.1213 -5.3689 -0.0009
C -2.9137 -2.0810 -0.2508
H -0.0027 -0.0679 0.9015
H 1.6550 1.6526 0.9297
C -1.6278 -1.5621 -0.3520
C -0.3943 0.3825 -0.0049
H -0.2875 1.8736 -1.4706

C#CC[C@@H](/C=C/P(C)C)OC=C, C10H15OP:

Harmonic vibrations (cm^-1): 23, 52, 57, 86, 107, 115, 134, 179, 196, 210, 242, 246, 276, 278, 313, 336, 364, 417, 518, 588, 632, 647, 660, 690, 708, 722, 798, 811, 834, 838, 859, 892, 927, 946, 968, 988, 995, 1000, 1014, 1088, 1118, 1213, 1230, 1242, 1310, 1314, 1317, 1330, 1355, 1368, 1390, 1447, 1466, 1467, 1476, 1482, 1483, 1675, 1684, 2179, 3022, 3024, 3026, 3058, 3108, 3112, 3112, 3118, 3128, 3129, 3156, 3179, 3206, 3274, 3463
Zero-point energy: 582.7 kJ/mol
Entropy at 298.15 K (vibrations below 60 cm^-1 counted as 60): 515.6 J/(mol K)
Rotational constants (GHz): 0.916, 0.489, 0.364

27
C10H15OP
H 0.5933 -0.4994 3.4564
C 0.3772 -1.4897 3.0589
C -0.9462 -3.1137 1.2274
H 1.4920 2.2119 0.7145
H -4.0766 2.6203 -2.2587
C 2.4002 1.8401 0.2679
H -0.1521 1.5317 -3.3805
P -0.9957 -1.3796 1.8394
C -2.0339 1.6600 -2.4636
H -1.6289 -3.2231 0.3864
C -0.7096 1.0563 -2.5739
C 0.0998 1.2005 -1.2818
C -0.0957 -0.5807 0.4827
H 0.2006 2.2664 -1.0524
H -1.5279 0.9192 0.1622
H 0.0694 -2.1292 3.8861
H -0.7982 -0.0046 -2.8100
C -0.5723 0.5005 -0.1359
C -3.1177 2.1740 -2.3491
H 3.3385 2.0834 0.7395
H 1.2846 -1.9000 2.6131
H 0.8649 -0.9889 0.1761
H 3.3485 0.6884 -1.2289
O 1.3788 0.6679 -1.5870
H 0.0572 -3.4051 0.9131
C 2.4252 1.0767 -0.8237
H -1.2755 -3.7832 2.0219

C#CC[C@@H](/C=C\P(C)C)OC=C, C10H15OP:

Harmonic vibrations (cm^-1): 32, 47, 62, 75, 99, 149, 152, 188, 202, 210, 215, 237, 281, 289, 339, 383, 407, 454, 519, 578, 616, 641, 656, 688, 709, 724, 727, 751, 832, 838, 879, 892, 928, 962, 969, 982, 994, 1005, 1024, 1064, 1114, 1192, 1234, 1268, 1306, 1312, 1326, 1346, 1360, 1375, 1409, 1450, 1467, 1468, 1476, 1482, 1484, 1672, 1677, 2178, 3024, 3026, 3052, 3079, 3101, 3102, 3112, 3112, 3130, 3136, 3146, 3177, 3205, 3270, 3461
Zero-point energy: 583.4 kJ/mol
Entropy at 298.15 K (vibrations below 60 cm^-1 counted as 60): 510.6 J/(mol K)
Rotational constants (GHz): 1.062, 0.516, 0.415

27
C10H15OP
H 2.7674 -0.9672 -0.7506
C -0.4066 -2.1775 -2.9746
H 1.1767 -2.3965 2.9063
C 0.7404 -0.3517 -1.1151
H -0.4168 1.8568 3.1930
H -0.0682 0.1197 3.0626
C 1.7672 -1.3862 -0.6305
H 0.4969 -0.8681 -4.3612
P -1.3055 0.8714 1.1192
C -0.8194 0.8884 2.8921
C 0.9856 0.9909 -0.5068
H 0.5325 2.5475 0.7966
H -1.7984 3.2484 1.5373
H -1.6933 0.6626 3.5031
H -0.6152 -2.4583 -1.9545
O 0.8921 -0.1813 -2.5242
H -0.8080 -2.7953 -3.7616
C -2.3262 2.4005 1.0976
C 1.3449 -2.0977 1.9016
H -3.2430 2.2256 1.6602
H -0.2703 -0.6892 -0.8845
H 1.8813 1.4896 -0.8646
C 1.5487 -1.7738 0.7587
C 0.2216 1.5744 0.4212
H -2.5986 2.6432 0.0719
C 0.3099 -1.1080 -3.3243
H 1.7042 -2.2678 -1.2687